Computed positions (Å), displacements from the relaxed shape (Å), forces (eV/Å, ±0.009) and work on the way back, half of force times distance (eV), distorted molecules. Atoms in the order of the SMILES, hydrogens last

# CC#C[C@@H](C=O)/C=C/C(C)C

atom x y z dx dy dz Fx Fy Fz work
C1 -0.654 -0.246 4.165 -0.003 -0.024 -0.062 -1.636 0.440 6.505 0.204
C2 0.078 0.203 3.129 -0.040 0.050 0.084 4.825 1.529 -7.831 0.387
C3 0.751 0.467 2.097 0.004 -0.017 0.028 -3.213 -0.889 4.236 -0.060
C4 1.454 0.807 0.904 -0.090 -0.019 0.008 4.759 1.181 1.766 0.218
C5 2.769 -0.187 0.834 0.055 -0.039 0.050 -0.186 3.254 -1.823 0.114
O6 3.873 0.188 0.497 0.031 0.000 -0.039 -0.956 -0.113 0.757 0.030
C7 0.770 0.791 -0.344 -0.019 0.045 0.068 2.378 0.540 -2.952 0.111
C8 -0.416 0.332 -0.485 0.012 0.109 0.069 -4.293 -2.874 -2.019 0.252
C9 -1.132 0.067 -1.859 0.051 -0.014 -0.014 -1.719 0.809 0.895 0.056
C10 -0.473 0.664 -3.077 -0.008 -0.006 -0.030 0.274 -1.769 0.576 0.004
C11 -1.518 -1.419 -2.149 -0.003 -0.026 -0.069 4.529 1.230 4.716 0.185
H12 -0.020 -0.805 4.946 0.002 -0.058 0.002 -0.747 0.887 -1.026 0.027
H13 -1.053 0.718 4.712 0.005 0.057 -0.003 0.456 -1.926 -0.608 0.053
H14 -1.492 -0.890 4.002 -0.013 -0.015 0.044 -0.518 -0.246 -0.662 0.009
H15 1.970 1.813 1.002 -0.006 -0.009 -0.003 -0.540 -0.902 0.208 -0.005
H16 2.528 -1.196 0.861 0.093 0.012 -0.051 -0.536 -2.313 0.584 0.054
H17 1.359 1.049 -1.293 0.022 -0.075 -0.026 -0.705 -0.134 1.662 0.024
H18 -1.007 -0.079 0.360 -0.073 0.067 0.027 0.545 0.555 -0.366 0.006
H19 -2.122 0.618 -1.709 0.010 0.004 0.007 0.931 -0.656 -0.290 -0.002
H20 0.477 0.154 -3.203 -0.006 -0.005 0.020 0.205 -0.026 -0.452 0.005
H21 -0.284 1.657 -2.892 -0.026 -0.074 0.022 0.553 2.417 0.174 0.095
H22 -1.076 0.583 -3.966 -0.002 0.029 -0.023 -0.188 -0.236 -0.229 0.001
H23 -2.083 -1.448 -2.944 0.058 0.064 0.020 -2.935 -0.359 -4.159 0.138
H24 -0.579 -2.010 -2.266 0.020 -0.045 -0.035 -0.766 0.289 -0.074 0.013
H25 -2.024 -1.756 -1.272 0.020 0.066 -0.044 -0.515 -0.689 0.414 0.037

Sum of the work: 1.956 eV. Energy above the relaxed shape: 1.947 eV

# Cc1ccc(/C=C/[C@@H]2C[C@@H]2c2ccco2)cc1

atom x y z dx dy dz Fx Fy Fz work
C1 -4.098 -3.446 1.307 0.002 0.026 -0.003 0.979 -0.661 0.731 0.009
C2 -2.956 -2.729 0.643 0.024 0.021 0.024 -1.289 -1.877 -1.613 0.055
C3 -2.241 -1.772 1.283 0.004 -0.008 0.001 1.655 0.906 -1.358 0.001
C4 -1.166 -1.122 0.620 0.024 -0.009 -0.043 -0.597 0.472 1.797 0.048
C5 -0.821 -1.428 -0.675 0.001 -0.001 -0.024 0.149 0.111 -0.369 -0.004
C6 0.282 -0.729 -1.387 -0.005 0.044 -0.035 0.038 -0.860 -0.004 0.019
C7 1.207 0.062 -0.797 0.030 -0.007 0.017 -1.482 -0.685 -0.627 0.025
C8 2.242 0.686 -1.577 -0.019 -0.016 0.001 1.673 1.524 0.375 0.028
C9 3.598 0.938 -0.935 -0.005 0.005 -0.006 0.671 0.163 -1.580 -0.003
C10 2.740 2.134 -1.216 0.017 0.025 -0.001 -1.211 -1.341 2.420 0.028
C11 2.058 2.816 -0.034 -0.032 -0.002 0.065 0.834 -1.242 -6.337 0.218
C12 2.370 2.887 1.212 0.000 -0.039 -0.014 -0.095 0.998 4.287 0.049
C13 1.316 3.722 1.808 -0.025 -0.025 0.014 0.321 -0.354 -2.072 0.014
C14 0.518 4.078 0.762 -0.001 0.004 -0.007 0.360 -0.339 0.402 0.002
O15 0.954 3.525 -0.409 -0.001 0.008 -0.017 0.179 -0.121 1.185 0.011
C16 -1.591 -2.424 -1.309 -0.026 -0.019 0.006 0.608 -0.284 -1.217 0.009
C17 -2.631 -3.106 -0.693 -0.007 -0.051 -0.001 1.136 1.877 1.068 0.052
H18 -4.607 -2.803 1.997 0.020 0.009 -0.001 -0.284 0.301 0.458 0.002
H19 -3.697 -4.315 1.872 0.024 0.000 -0.017 -0.295 0.494 -0.179 0.002
H20 -4.818 -3.844 0.624 0.002 0.016 0.033 -0.340 -0.092 -0.593 0.011
H21 -2.506 -1.474 2.254 0.005 0.022 -0.043 -0.236 0.317 1.147 0.022
H22 -0.657 -0.330 1.199 0.000 0.011 -0.004 -0.191 -0.487 -0.557 0.002
H23 0.401 -1.024 -2.453 0.023 -0.008 -0.047 -0.099 0.478 0.754 0.021
H24 1.120 0.279 0.259 -0.003 -0.044 0.020 0.179 0.088 0.027 0.002
H25 2.283 0.499 -2.629 0.009 0.021 0.007 -0.223 -0.267 -0.350 0.005
H26 4.491 0.822 -1.585 0.003 0.018 -0.054 -0.767 0.014 0.593 0.017
H27 3.739 0.596 0.060 0.041 -0.030 -0.043 -0.005 -0.089 0.706 0.014
H28 3.016 2.732 -2.031 0.023 0.000 0.026 0.179 0.787 -0.876 0.009
H29 3.240 2.486 1.721 0.029 0.000 -0.011 -0.341 -0.004 -0.268 0.003
H30 1.236 4.062 2.788 0.001 0.009 -0.031 -0.161 0.330 1.348 0.019
H31 -0.366 4.653 0.666 0.006 -0.016 -0.032 -0.463 0.400 0.136 0.007
H32 -1.311 -2.669 -2.354 -0.003 -0.011 -0.018 -0.323 0.099 0.707 0.006
H33 -3.172 -3.817 -1.260 0.010 -0.009 -0.026 -0.563 -0.658 -0.138 -0.002

Sum of the work: 0.700 eV. Energy above the relaxed shape: 0.693 eV

# COC(=O)C/N=C(/C[SiH3])OC

atom x y z dx dy dz Fx Fy Fz work
C1 -0.592 3.929 0.970 0.045 -0.047 0.007 -0.665 3.683 0.306 0.100
O2 -1.401 2.925 0.492 -0.023 0.078 -0.001 1.329 -1.505 -1.656 0.073
C3 -0.529 1.881 -0.007 0.090 0.073 -0.114 -24.104 0.020 -1.397 1.004
O4 0.488 1.732 0.137 -0.094 -0.077 -0.009 21.542 -1.417 2.511 0.969
C5 -1.567 0.719 -0.369 -0.064 0.046 0.001 5.161 -2.079 0.473 0.213
N6 -0.768 -0.490 -0.886 -0.032 -0.077 0.049 0.401 1.436 0.126 0.059
C7 0.062 -1.092 -0.090 0.112 0.023 0.041 -2.930 1.079 -2.477 0.202
C8 0.933 -2.114 -0.733 0.111 0.089 -0.065 0.311 -2.716 3.951 0.232
Si9 0.748 -2.300 -2.523 0.085 -0.004 0.018 -2.202 0.515 -2.385 0.116
O10 -0.104 -0.882 1.203 0.035 0.030 -0.005 1.894 -0.652 2.061 -0.018
C11 0.948 -1.457 2.095 0.064 -0.018 0.051 0.634 3.115 -3.070 0.086
H12 0.008 4.437 0.152 0.006 0.072 -0.022 -0.077 -1.022 1.021 0.048
H13 -0.030 3.578 1.842 -0.010 -0.120 0.029 0.251 0.460 -0.346 0.034
H14 -1.306 4.777 1.251 0.073 0.064 -0.002 0.978 -1.185 0.153 0.002
H15 -2.171 0.994 -1.107 0.000 -0.081 0.023 -2.517 1.151 -2.959 0.081
H16 -2.103 0.436 0.475 0.012 0.070 -0.005 -0.907 -0.054 1.729 0.012
H17 0.553 -3.183 -0.275 -0.006 -0.019 -0.056 1.046 2.192 -0.870 0.000
H18 1.984 -1.995 -0.316 0.118 0.020 0.087 -1.008 -0.335 -0.872 0.101
H19 -0.758 -2.727 -3.062 -0.048 -0.092 -0.115 2.008 0.504 0.986 0.128
H20 1.061 -0.976 -3.147 -0.063 0.080 0.038 0.089 -0.524 -0.037 0.024
H21 1.632 -3.374 -3.010 0.079 0.024 -0.036 0.190 0.016 0.108 -0.006
H22 1.969 -0.944 1.764 0.121 0.051 -0.032 -2.096 -1.410 1.290 0.183
H23 0.556 -1.262 3.032 -0.053 -0.104 -0.023 -0.010 1.078 1.970 0.078
H24 0.863 -2.478 2.007 -0.081 0.045 0.035 0.681 -2.350 -0.616 0.091

Sum of the work: 3.814 eV. Energy above the relaxed shape: 3.777 eV

# N[C@@H](O)/C=C/C(=O)[SiH3]

atom x y z dx dy dz Fx Fy Fz work
N1 1.947 -0.194 1.756 -0.021 0.042 -0.009 1.373 -2.325 1.496 0.070
C2 0.710 -0.835 1.536 0.006 0.035 0.001 -0.065 -2.113 0.035 0.037
O3 -0.243 -0.784 2.609 -0.011 -0.018 -0.001 -0.055 0.958 -0.214 0.008
C4 0.119 -0.356 0.261 0.057 0.025 -0.008 -3.886 -2.246 1.529 0.145
C5 0.651 0.399 -0.635 0.006 -0.003 0.011 1.022 1.588 -2.396 0.012
C6 -0.074 0.862 -1.877 -0.003 -0.002 -0.023 -0.400 -1.307 2.023 0.021
O7 0.498 1.592 -2.628 0.006 -0.009 0.024 0.763 1.230 -1.488 0.021
Si8 -1.890 0.320 -2.218 -0.007 -0.019 0.013 0.195 -0.354 -0.590 0.001
H9 1.862 0.770 1.867 -0.003 0.002 0.024 -0.220 1.813 0.172 -0.004
H10 2.379 -0.590 2.621 0.005 -0.013 -0.004 -0.429 0.642 -1.119 0.003
H11 0.877 -1.967 1.485 0.000 -0.023 0.031 0.003 1.508 -0.191 0.020
H12 -0.539 0.141 2.675 -0.031 -0.011 0.000 0.068 -0.508 0.074 -0.002
H13 -0.972 -0.709 0.126 -0.008 -0.001 -0.013 1.681 0.552 0.204 0.008
H14 1.682 0.705 -0.567 0.007 -0.016 -0.021 0.204 0.197 0.000 0.001
H15 -2.253 0.948 -3.500 -0.003 -0.031 0.002 -0.021 -0.016 0.060 0.000
H16 -2.772 0.773 -1.155 0.007 -0.012 -0.010 -0.239 0.107 0.325 0.003
H17 -1.972 -1.165 -2.340 0.002 -0.035 -0.003 0.006 0.274 0.079 0.005

Sum of the work: 0.351 eV. Energy above the relaxed shape: 0.349 eV